## Calculated bonds broken and formed (isolated molecules, 298.15 K, bond dissociation enthalpies in kJ/mol, ±3 kJ/mol)

CC(CCCO)c1nnns1 + Cl → OCCCl + CC(C)c1nnns1
Broken: C-C in CC(CCCO)c1nnns1 381, Cl-H in Cl 431
Formed: C-Cl in OCCCl 360, C-H in CC(C)c1nnns1 427
ΔH = 812 - 787 = 25 kJ/mol

CC(CCCc1cccnc1)c1coc(O[Si](C)(C)C)n1 + CCl → CC(C)c1coc(O[Si](C)(C)C)n1 + ClCCCc1cccnc1
Broken: C-C in CC(CCCc1cccnc1)c1coc(O[Si](C)(C)C)n1 326, C-Cl in CCl 350
Formed: C-C in CC(C)c1coc(O[Si](C)(C)C)n1 324, C-Cl in ClCCCc1cccnc1 359
ΔH = 676 - 683 = -7 kJ/mol